Computed geometry and vibrations of CC1(C)CCC[C@@H](C(F)F)S1, C8H14F2S (gas phase, Å, at the energy minimum)

Frequencies (harmonic, cm-1): 66, 75, 143, 150, 223, 248, 262, 276, 296, 312, 368, 384, 400, 426, 430, 483, 551, 582, 608, 758, 803, 872, 914, 924, 959, 965, 1020, 1036, 1066, 1076, 1109, 1114, 1139, 1155, 1188, 1226, 1246, 1255, 1265, 1302, 1332, 1380, 1388, 1391, 1399, 1402, 1421, 1433, 1476, 1486, 1489, 1494, 1502, 1505, 1518, 3016, 3027, 3029, 3031, 3038, 3054, 3066, 3084, 3090, 3094, 3106, 3109, 3120, 3130
Zero-point energy: 558.0 kJ/mol
Entropy at 298.15 K (vibrations below 60 cm^-1 counted as 60): 437.7 J/(mol K)
Rotational constants (GHz): 1.658, 0.642, 0.533

25
CC1(C)CCC[C@@H](C(F)F)S1
C 0.242 -0.459 -1.778
H 1.288 -0.216 -1.983
C -0.527 0.819 -1.466
C 0.192 -1.465 -0.634
S 0.917 -0.797 0.891
C 0.979 -2.706 -0.988
F 0.877 -3.639 -0.010
C -0.043 0.752 1.055
H -0.478 1.482 -2.330
H -0.836 -1.783 -0.445
H 1.682 1.765 1.890
H -1.488 -0.077 2.427
H 2.036 -2.506 -1.163
H -2.035 1.379 1.581
H -2.000 -0.173 0.746
H 1.054 1.835 -0.428
H 0.672 0.947 3.091
H -0.551 2.477 -0.094
H 0.119 2.456 2.356
C 0.014 1.552 -0.246
C 0.656 1.525 2.167
H -0.171 -0.928 -2.671
F 0.462 -3.264 -2.117
C -1.478 0.446 1.473
H -1.583 0.579 -1.323